Computed isomers of C15H17FN4O (isolated molecules, 298.15 K, machine-learned potential, ±1.3 kJ/mol)

isomer	relative enthalpy (kJ/mol)
O=C[C@@H]1[C@@H](C#Cc2n[nH]c(F)n2)[C@@H]2[C@@H]1CC[C@@H]1NCC[C@H]21	13
O=C[C@@H]1[C@@H](C#Cc2n[nH]c(F)n2)[C@@H]2[C@H]3CCN[C@@H]3CC[C@@H]12	10
O=C[C@@H]1[C@@H](C#Cc2n[nH]c(F)n2)[C@H]2[C@H]1CC[C@H]1NCC[C@@H]21	9
O=C[C@@H]1[C@@H](C#Cc2n[nH]c(F)n2)[C@@H]2[C@H]3CCN[C@H]3CC[C@@H]12	0